A relaxed molecule, computed positions (Å). Atoms in no particular order

Positions:
F1 2.440 1.539 0.275
F2 2.288 -0.561 -0.197
C3 0.294 0.660 0.099
H4 -1.577 -0.719 -1.917
H5 -0.088 1.485 0.700
F6 -2.998 -0.076 -0.033
H7 0.291 0.947 -0.954
C8 1.732 0.427 0.502
O9 -0.433 -0.515 0.334
F10 1.843 0.126 1.793
H11 -2.030 -2.352 -0.122
Si12 -1.764 -0.962 -0.481

Bonds of each atom but hydrogen, with their lengths:
F1: C8 1.338
F2: C8 1.332
C3: H5 1.090, H7 1.091, C8 1.511, O9 1.402
F6: Si12 1.584
C8: F1 1.338, F2 1.332, C3 1.511, F10 1.330
O9: C3 1.402, Si12 1.623
F10: C8 1.330
Si12: H4 1.468, F6 1.584, O9 1.623, H11 1.460

SMILES: F[SiH2]OCC(F)(F)F

Atoms in the order of the SMILES: F6, Si12, O9, C3, C8, F2, F10, F1